Conformers, calculated (isolated molecules, atoms numbered as in the SMILES, hydrogens last, machine-learned potential, ±0.4 kJ/mol)

CNCN(C)c1cnnc(Cl)c1CNC(=O)c1ccccc1OC

conformer	shape	ΔE (kJ/mol)
1	C1-N2-C3-N4 -77°; N2-C3-N4-C5 -52°; C3-N4-C6-C7 -133°; C10-C12-C13-N14 -142°; C12-C13-N14-C15 -169°	0.0
2	C1-N2-C3-N4 74°; N2-C3-N4-C5 65°; C3-N4-C6-C7 -22°; C10-C12-C13-N14 -71°; C12-C13-N14-C15 -130°	1.4
3	C1-N2-C3-N4 177°; N2-C3-N4-C5 66°; C3-N4-C6-C7 25°; C10-C12-C13-N14 -61°; C12-C13-N14-C15 -92°	1.5
4	C1-N2-C3-N4 83°; N2-C3-N4-C5 -164°; C3-N4-C6-C7 85°; C10-C12-C13-N14 127°; C12-C13-N14-C15 -156°	15.0

CNCN(CN)c1csc(C)c1

conformer	shape	ΔE (kJ/mol)
1	C1-N2-C3-N4 72°; N2-C3-N4-C5 53°; C3-N4-C5-N6 64°; N4-C5-N6-H21 -67°; C3-N4-C7-C8 -4°	0.0
2	C1-N2-C3-N4 65°; N2-C3-N4-C5 70°; C3-N4-C5-N6 -74°; N4-C5-N6-H21 -64°; C3-N4-C7-C8 152°	2.8
3	C1-N2-C3-N4 180°; N2-C3-N4-C5 65°; C3-N4-C5-N6 152°; N4-C5-N6-H21 -55°; C3-N4-C7-C8 130°	2.8
4	C1-N2-C3-N4 -56°; N2-C3-N4-C5 110°; C3-N4-C5-N6 -101°; N4-C5-N6-H21 -55°; C3-N4-C7-C8 174°	3.1
5	C1-N2-C3-N4 60°; N2-C3-N4-C5 90°; C3-N4-C5-N6 76°; N4-C5-N6-H21 -67°; C3-N4-C7-C8 -150°	3.2

CNCN(c1c(O)nnnc1NO)[C@@H]1Sc2nncc(F)c2[C@@H]1F

conformer	shape	ΔE (kJ/mol)
1	C1-N2-C3-N4 -171°; N2-C3-N4-C5 89°; C3-N4-C5-C6 126°; C5-C6-O7-H31 -179°; N10-C11-N12-O13 -10°; hydrogen bond N12-H···N2 1.81 Å; hydrogen bond O13-H···N10 1.95 Å	0.0
2	C1-N2-C3-N4 85°; N2-C3-N4-C5 -157°; C3-N4-C5-C6 -99°; C5-C6-O7-H31 -180°; N10-C11-N12-O13 -17°; hydrogen bond O13-H···N10 1.96 Å	5.8
3	C1-N2-C3-N4 176°; N2-C3-N4-C5 154°; C3-N4-C5-C6 52°; C5-C6-O7-H31 178°; N10-C11-N12-O13 14°; hydrogen bond O13-H···N10 1.96 Å	12.0
4	C1-N2-C3-N4 170°; N2-C3-N4-C5 154°; C3-N4-C5-C6 57°; C5-C6-O7-H31 177°; N10-C11-N12-O13 15°; hydrogen bond O13-H···N10 1.93 Å	12.1
5	C1-N2-C3-N4 -172°; N2-C3-N4-C5 60°; C3-N4-C5-C6 -111°; C5-C6-O7-H31 177°; N10-C11-N12-O13 -130°	13.7

CNCN(c1cc(CCCO)ccn1)c1nc[nH]c1C

conformer	shape	ΔE (kJ/mol)
1	C1-N2-C3-N4 55°; N2-C3-N4-C5 62°; C3-N4-C5-C6 -171°; C6-C7-C8-C9 79°; C7-C8-C9-C10 61°	0.0
2	C1-N2-C3-N4 -58°; N2-C3-N4-C5 -78°; C3-N4-C5-C6 -166°; C6-C7-C8-C9 -88°; C7-C8-C9-C10 180°	3.4
3	C1-N2-C3-N4 -172°; N2-C3-N4-C5 -75°; C3-N4-C5-C6 -178°; C6-C7-C8-C9 -91°; C7-C8-C9-C10 -180°	8.2
4	C1-N2-C3-N4 177°; N2-C3-N4-C5 77°; C3-N4-C5-C6 175°; C6-C7-C8-C9 100°; C7-C8-C9-C10 -177°	9.2
5	C1-N2-C3-N4 -176°; N2-C3-N4-C5 74°; C3-N4-C5-C6 -153°; C6-C7-C8-C9 66°; C7-C8-C9-C10 53°	11.4

CNCN(c1cc2nocc2c(CN)c1C(C)C)C1CCCC1

conformer	shape	ΔE (kJ/mol)
1	C1-N2-C3-N4 179°; N2-C3-N4-C5 74°; C3-N4-C5-C6 -99°; C11-C12-C13-N14 -52°; C12-C13-N14-H34 -61°	0.0
2	C1-N2-C3-N4 58°; N2-C3-N4-C5 65°; C3-N4-C5-C6 26°; C11-C12-C13-N14 79°; C12-C13-N14-H34 -57°	2.5
3	C1-N2-C3-N4 173°; N2-C3-N4-C5 55°; C3-N4-C5-C6 72°; C11-C12-C13-N14 -58°; C12-C13-N14-H34 -179°	9.7
4	C1-N2-C3-N4 -171°; N2-C3-N4-C5 -72°; C3-N4-C5-C6 83°; C11-C12-C13-N14 -113°; C12-C13-N14-H34 56°	10.9
5	C1-N2-C3-N4 59°; N2-C3-N4-C5 -122°; C3-N4-C5-C6 112°; C11-C12-C13-N14 75°; C12-C13-N14-H34 -57°	13.9

CNCN(c1cc[nH]c1)[C@@H]1CCC[C@@H]1NCc1ccccc1

conformer	shape	ΔE (kJ/mol)
1	C1-N2-C3-N4 61°; N2-C3-N4-C5 57°; C3-N4-C5-C6 56°; C3-N4-C10-C11 -175°; C13-C14-N15-C16 84°	0.0
2	C1-N2-C3-N4 -172°; N2-C3-N4-C5 110°; C3-N4-C5-C6 -29°; C3-N4-C10-C11 42°; C13-C14-N15-C16 71°	11.9
3	C1-N2-C3-N4 172°; N2-C3-N4-C5 90°; C3-N4-C5-C6 -31°; C3-N4-C10-C11 49°; C13-C14-N15-C16 76°	12.0
4	C1-N2-C3-N4 76°; N2-C3-N4-C5 -103°; C3-N4-C5-C6 -173°; C3-N4-C10-C11 14°; C13-C14-N15-C16 97°; hydrogen bond N15-H···N2 2.11 Å	16.4
5	C1-N2-C3-N4 173°; N2-C3-N4-C5 89°; C3-N4-C5-C6 -32°; C3-N4-C10-C11 55°; C13-C14-N15-C16 79°	16.9